# Calculated deprotonation enthalpies (gas phase, 298.15 K, from a machine-learned potential, ±0.5 kcal/mol)

## C=C(C)NC(=S)NC1CO1

ion formed	atom	deprotonation enthalpy (kcal/mol)
C=C(C)NC(=S)[N-]C1CO1	N	334.7
C=C(C)[N-]C(=S)NC1CO1	N	340.7

## C=COC(C=O)C=CC(F)(F)F

ion formed	atom	deprotonation enthalpy (kcal/mol)
C=CO[C-](C=O)C=CC(F)(F)F	C	331.4

## C#Cc1ccc(CO)s1

ion formed	atom	deprotonation enthalpy (kcal/mol)
C#Cc1ccc(C[O-])s1	O	362.2
[C-]#Cc1ccc(CO)s1	C	365.2

## CC(=O)C1NCCCC1C(C(=O)C1CC1)[N+](=O)[O-]

ion formed	atom	deprotonation enthalpy (kcal/mol)
CC(=O)C1NCCCC1[C-](C(=O)C1CC1)[N+](=O)[O-]	C	328.4
CC(=O)[C-]1NCCCC1C(C(=O)C1CC1)[N+](=O)[O-]	C	352.3
[CH2-]C(=O)C1NCCCC1C(C(=O)C1CC1)[N+](=O)[O-]	C	352.6
CC(=O)C1NCCCC1C(C(=O)[C-]1CC1)[N+](=O)[O-]	C	362.6
CC(=O)C1[N-]CCCC1C(C(=O)C1CC1)[N+](=O)[O-]	N	369.1